**Bonds broken and formed (calculated, gas phase, 298.15 K, bond dissociation enthalpies in kcal/mol, machine-learned potential, ±0.7 kcal/mol)**

FC(F)(F)c1ccc(CC(Br)c2cccs2)cc1 + Br -> FC(F)(F)c1ccc(CBr)cc1 + BrCc1cccs1: ΔH 8.5 kcal/mol
  broken: C-C in FC(F)(F)c1ccc(CC(Br)c2cccs2)cc1 64.7, Br-H in Br 87.2
  formed: C-Br in FC(F)(F)c1ccc(CBr)cc1 57.9, C-H in BrCc1cccs1 85.5